**Calculated isomers (gas phase, 298.15 K)**

C7H9ClO2 (±0.02 eV):

isomer: relative enthalpy (eV)
O=C(O)CC1=CCC[C@@H]1Cl: 0.000
O=C(Cl)CCC(=O)C1CC1: 0.901
O[C@@H](CCl)Cc1ccco1: 0.962
C=C/C=C/C(=O)OCCCl: 1.113
C=C/C=C(\CCl)C(=O)OC: 1.171
C=CCC(=O)CC(=O)CCl: 1.226
COC(=O)[C@@H]1C[C@H]1/C=C\Cl: 1.482
COC(=O)/C(=C/Cl)C1CC1: 1.669

C7H10O4 (±0.009 eV):

CC(=O)[C@@H](C[C@H]1CO1)C(=O)O: 0.000
CC(=O)[C@@H](C[C@@H]1CO1)C(=O)O: 0.009

C9H13O3P (±0.02 eV):

COP(=O)(Cc1ccccc1)OC: 0.000
COP(=O)(OC)c1cccc(C)c1: 0.028
CP(C)CC(=O)OCc1ccco1: 2.769
CP(C)COC(=O)Cc1ccco1: 2.919
C=C/C=C(/C(=O)CC(=O)O)P(C)C: 2.980
C#CCCC(=O)OC(=O)CP(C)C: 3.670

C16H25N3O3S2 (±0.015 eV):

NC(=O)[C@@H]1CS[C@@H]2CC[C@H](C(=O)N[C@H]3C[C@@H]4SCCC[C@@]4(O)N3)[C@@H]21: 0.000
NC(=O)[C@@H]1CS[C@@H]2CC[C@@H](C(=O)N[C@@H]3C[C@@H]4SCCC[C@@]4(O)N3)[C@H]21: 0.016
NC(=O)[C@@H]1CS[C@@H]2CC[C@H](C(=O)N[C@H]3C[C@@H]4SCCC[C@@]4(O)N3)[C@H]21: 0.116
NC(=O)[C@@H]1CS[C@@H]2CC[C@@H](C(=O)N[C@@H]3C[C@H]4SCCC[C@@]4(O)N3)[C@H]21: 0.175

C10H6ClF3O2 (±0.03 eV):

O=C(Cl)CC(=O)c1ccc(C(F)(F)F)cc1: 0.000
O=C(CCl)C(=O)c1ccc(C(F)(F)F)cc1: 0.509
O=C=C(COC(F)(F)F)c1ccc(Cl)cc1: 0.977

C7H12BrNO (±0.009 eV):

C=C[C@@H](COC)N/C=C\Br: 0.000
C=C[C@@H](COC)N/C=C/Br: 0.117

C7H8F2O2 (±0.02 eV):

C=C(/C=C/C(F)F)C(=O)OC: 0.000
C#C[C@@H](CC(F)F)OC(C)=O: 0.514

C10H13NO (±0.01 eV):

N#CC[C@@H]1C=CCC[C@H]1[C@@H]1CO1: 0.000
N#CC[C@@H]1C=CCC[C@H]1[C@H]1CO1: 0.019
N#CC[C@@H]1C=CCC[C@@H]1[C@@H]1CO1: 0.044
N#CC[C@@H]1C=CCC[C@@H]1[C@H]1CO1: 0.049